# Calculated reaction enthalpies from bond strengths (isolated molecules, 298.15 K, bond dissociation enthalpies in kcal/mol, machine-learned potential, ±0.5 kcal/mol)

C=NCc1ccco1 + C → C=NCC + c1ccoc1; broken C-C in C=NCc1ccco1 98.5, C-H in C 104.7; formed C-C in C=NCC 78.0, C-H in c1ccoc1 119.9; ΔH 203.2 - 197.9 = 5.3 kcal/mol

C=NCc1cccs1 + F → Fc1cccs1 + C=NC; broken C-C in C=NCc1cccs1 94.6, F-H in F 136.3; formed C-F in Fc1cccs1 124.1, C-H in C=NC 88.5; ΔH 230.9 - 212.6 = 18.3 kcal/mol

C=NCc1ccncc1 + BrBr → BrCc1ccncc1 + C=NBr; broken C-N in C=NCc1ccncc1 61.3, Br-Br in BrBr 46.0; formed C-Br in BrCc1ccncc1 58.4, N-Br in C=NBr 42.2; ΔH 107.3 - 100.6 = 6.7 kcal/mol